**Computed deprotonation enthalpies (gas phase, 298.15 K, ±0.02 eV)**

CC(=O)C1CC(O)C(=O)O1

| ion formed | atom | deprotonation enthalpy (eV) |
| --- | --- | --- |
| [CH2-]C(=O)C1CC(O)C(=O)O1 | C | 15.164 |
| CC(=O)C1CC([O-])C(=O)O1 | O | 15.233 |
| CC(=O)[C-]1CC(O)C(=O)O1 | C | 15.323 |
| CC(=O)C1C[C-](O)C(=O)O1 | C | 15.609 |

CC(F)[N+](=O)[O-]

| ion formed | atom | deprotonation enthalpy (eV) |
| --- | --- | --- |
| C[C-](F)[N+](=O)[O-] | C | 15.496 |